Weakest bonds of unstable molecules (calculated, isolated molecules, 298.15 K, machine-learned potential, ±0.4 kcal/mol)

| molecule | weakest bond | bond dissociation enthalpy (kcal/mol) |
| --- | --- | --- |
| COCO[N+](=O)[O-] | N-O | 38.6 |
| N#CCCO[N+](=O)[O-] | N-O | 39.8 |
| O=CCC(=O)OO | O-O | 46.7 |
| CC(=O)NCC=CCN[N+](=O)[O-] | N-N | 54.7 |